Bonds broken and formed (calculated, gas phase, 298.15 K, bond dissociation enthalpies in kJ/mol, ±2 kJ/mol)

CC(O)=CCC#N + O (water) -> CC(O)=CO + CC#N (acetonitrile): ΔH 35 kJ/mol
  broken: C-C in CC(O)=CCC#N 398, O-H in O (water) 496
  formed: C-O in CC(O)=CO 456, C-H in CC#N (acetonitrile) 403

O=C(O)c1nccs1 + Cl (hydrogen chloride) -> O=C(O)c1ncc(Cl)s1 + [H][H] (hydrogen): ΔH 86 kJ/mol
  broken: C-H in O=C(O)c1nccs1 498, Cl-H in Cl (hydrogen chloride) 431
  formed: C-Cl in O=C(O)c1ncc(Cl)s1 408, H-H in [H][H] (hydrogen) 435

CC(F)CCC(C)(C)C + ClCl (chlorine) -> CC(F)CCl + CC(C)(C)CCl: ΔH -95 kJ/mol
  broken: C-C in CC(F)CCC(C)(C)C 378, Cl-Cl in ClCl (chlorine) 242
  formed: C-Cl in CC(F)CCl 355, C-Cl in CC(C)(C)CCl 360

CSCCCC(=O)O + [H][H] (hydrogen) -> CC(=O)O (acetic acid) + CCSC: ΔH -39 kJ/mol
  broken: C-C in CSCCCC(=O)O 359, H-H in [H][H] (hydrogen) 435
  formed: C-H in CC(=O)O (acetic acid) 413, C-H in CCSC 420